Vibrations, computed (isolated molecules, harmonic)

**NCc1oc(N)cc1[N+](=O)[O-], C5H7N3O3**

Harmonic vibrations (cm^-1): 58, 86, 132, 163, 171, 195, 251, 297, 350, 375, 418, 434, 566, 616, 642, 677, 730, 756, 767, 789, 844, 873, 910, 994, 1088, 1106, 1114, 1156, 1204, 1278, 1334, 1379, 1396, 1405, 1474, 1478, 1567, 1627, 1652, 1664, 1691, 3074, 3129, 3292, 3502, 3563, 3591, 3669
Zero-point energy: 356 kJ/mol
Entropy at 298.15 K (vibrations below 60 cm^-1 counted as 60): 419.6 J/(mol K)
Rotational constants (GHz): 1.511, 0.990, 0.624

**COC/C=C/C=C/c1ccncc1, C11H13NO**

Harmonic vibrations (cm^-1): 22, 44, 55, 81, 126, 130, 177, 232, 274, 280, 285, 322, 384, 400, 475, 535, 604, 676, 683, 742, 778, 827, 860, 873, 893, 938, 962, 979, 1003, 1008, 1021, 1040, 1071, 1090, 1108, 1169, 1176, 1188, 1216, 1234, 1248, 1260, 1268, 1269, 1321, 1334, 1349, 1376, 1423, 1445, 1482, 1501, 1505, 1522, 1531, 1598, 1642, 1672, 1705, 2957, 2979, 2997, 3053, 3146, 3148, 3151, 3154, 3170, 3172, 3183, 3191, 3203
Zero-point energy: 568 kJ/mol
Entropy at 298.15 K (vibrations below 60 cm^-1 counted as 60): 475.5 J/(mol K)
Rotational constants (GHz): 3.485, 0.223, 0.210

**COC/C=C/C=C\c1ccncc1, C11H13NO**

Harmonic vibrations (cm^-1): 33, 50, 53, 80, 121, 172, 185, 230, 249, 276, 301, 369, 389, 438, 495, 549, 653, 672, 695, 739, 766, 816, 826, 866, 890, 940, 978, 984, 1004, 1007, 1025, 1040, 1072, 1091, 1104, 1113, 1175, 1188, 1218, 1225, 1243, 1247, 1268, 1279, 1300, 1330, 1361, 1423, 1438, 1453, 1481, 1501, 1505, 1521, 1530, 1592, 1641, 1660, 1706, 2958, 2980, 2998, 3054, 3144, 3145, 3150, 3166, 3171, 3172, 3192, 3206, 3214
Zero-point energy: 569 kJ/mol
Entropy at 298.15 K (vibrations below 60 cm^-1 counted as 60): 472.1 J/(mol K)
Rotational constants (GHz): 1.378, 0.369, 0.304

**CN(C)c1cnc(C#N)cn1, C7H8N4**

Harmonic vibrations (cm^-1): 63, 74, 97, 125, 142, 173, 254, 273, 357, 431, 476, 492, 499, 564, 570, 660, 676, 790, 838, 901, 962, 980, 1032, 1091, 1135, 1160, 1202, 1232, 1263, 1285, 1344, 1380, 1436, 1450, 1481, 1493, 1504, 1514, 1524, 1558, 1575, 1625, 2282, 3015, 3027, 3095, 3119, 3151, 3169, 3188, 3206
Zero-point energy: 388 kJ/mol
Entropy at 298.15 K (vibrations below 60 cm^-1 counted as 60): 424.2 J/(mol K)
Rotational constants (GHz): 3.613, 0.612, 0.527

**C=CC[C@@H]1CC[C@@H](C(=O)OC)C1=O, C10H14O3**

Harmonic vibrations (cm^-1): 23, 37, 67, 73, 98, 144, 155, 163, 211, 238, 279, 323, 340, 387, 415, 485, 547, 559, 642, 652, 712, 795, 814, 864, 902, 920, 933, 936, 963, 987, 1012, 1019, 1043, 1068, 1112, 1144, 1159, 1179, 1185, 1204, 1213, 1237, 1260, 1267, 1293, 1320, 1326, 1334, 1350, 1375, 1387, 1460, 1479, 1489, 1497, 1500, 1507, 1512, 1695, 1782, 1806, 3001, 3034, 3036, 3066, 3068, 3073, 3083, 3120, 3127, 3137, 3146, 3152, 3184, 3236
Zero-point energy: 594 kJ/mol
Entropy at 298.15 K (vibrations below 60 cm^-1 counted as 60): 487.2 J/(mol K)
Rotational constants (GHz): 2.218, 0.371, 0.343

**CC(C)(C)[C@@H]1[C@@H](C(C)(C)C)CC[C@]2(CO)c3snnc3CC[C@@H]12, C19H32N2OS**

Harmonic vibrations (cm^-1): 42, 67, 80, 86, 99, 104, 138, 154, 180, 203, 212, 223, 232, 238, 243, 246, 273, 276, 292, 302, 315, 318, 334, 344, 347, 369, 374, 390, 391, 405, 406, 419, 430, 461, 475, 487, 499, 538, 544, 580, 588, 616, 627, 634, 681, 701, 764, 780, 812, 828, 855, 863, 891, 929, 942, 946, 949, 951, 953, 959, 961, 963, 972, 997, 1019, 1034, 1036, 1040, 1058, 1064, 1071, 1081, 1099, 1104, 1133, 1155, 1171, 1177, 1191, 1210, 1229, 1239, 1249, 1254, 1258, 1263, 1273, 1275, 1277, 1290, 1302, 1307, 1318, 1335, 1349, 1351, 1373, 1387, 1389, 1394, 1400, 1402, 1405, 1407, 1411, 1424, 1432, 1438, 1447, 1481, 1484, 1488, 1488, 1493, 1494, 1499, 1503, 1510, 1514, 1517, 1518, 1519, 1523, 1529, 1537, 1543, 1547, 3010, 3022, 3026, 3027, 3030, 3031, 3036, 3040, 3042, 3044, 3046, 3051, 3055, 3061, 3086, 3090, 3092, 3095, 3096, 3099, 3102, 3105, 3110, 3111, 3112, 3114, 3119, 3120, 3127, 3141, 3142, 3862
Zero-point energy: 1287 kJ/mol
Entropy at 298.15 K (vibrations below 60 cm^-1 counted as 60): 642.2 J/(mol K)
Rotational constants (GHz): 0.399, 0.187, 0.155